Computed isomers (gas phase, 298.15 K):

**C16H18F3N3O2 (±1.4 kJ/mol)**

isomer                                                   enthalpy above the lowest of these (kJ/mol)
COC(F)(F)c1ccc(C#N)c(/N=C/[C@@]2(N(C)C)CC[C@H](F)O2)c1   0.0
COC(F)(F)c1ccc(C#N)c(/N=C/[C@@]2(N(C)C)CC[C@@H](F)O2)c1  5.9
COC(F)(F)c1ccc(C#N)c(/N=C\[C@@]2(N(C)C)CC[C@@H](F)O2)c1  9.8
COC(F)(F)c1ccc(C#N)c(/N=C\[C@@]2(N(C)C)CC[C@H](F)O2)c1   11.5

**C4H5FO2 (±0.7 kJ/mol)**

isomer         enthalpy above the lowest of these (kJ/mol)
O=C(O)/C=C/CF  0.0
O=C(O)/C=C\CF  3.0

**C8H8O4 (±2 kJ/mol)**

isomer                   enthalpy above the lowest of these (kJ/mol)
CC(=O)c1ccc(CC(=O)O)o1   0.0
C#CCC(=O)CCC(=O)C(=O)O   150.6
C#CCC(=O)C(=O)COC(C)=O   197.6
c1ccc(O[C@@H]2COOO2)cc1  540.6

**C9H17F (±0.8 kJ/mol)**

isomer                    enthalpy above the lowest of these (kJ/mol)
CC(C)[C@@H]1CCCC[C@H]1F   0.0
CC(C)[C@@H]1CCCC[C@@H]1F  1.0

**C10H13N7O4 (±4 kJ/mol)**

isomer                                      enthalpy above the lowest of these (kJ/mol)
C[C@@H](c1nnc(CCO)o1)n1ncnc1C(=O)NC(N)=O    0.0
O=C(NCOC(=O)n1cnnc1CCO)Nc1ccn[nH]1          53.4
COC(=O)O[C@@H](c1cnc(OC)nc1CN)n1cnnn1       190.9
O=C(c1nncnc1NO)N1COCC[C@@H]2[C@H]1N2/C=N/O  560.0

**C15H21FN2O2Si (±1.3 kJ/mol)**

isomer                                                  enthalpy above the lowest of these (kJ/mol)
C#C[C@@H]1NC[C@H]([C@@H](Oc2ccc(N)cc2F)[Si](C)(C)C)O1   0.0
C#C[C@@H]1NC[C@H]([C@H](Oc2ccc(N)cc2F)[Si](C)(C)C)O1    0.6
C#C[C@@H]1NC[C@@H]([C@H](Oc2ccc(N)cc2F)[Si](C)(C)C)O1   4.6
C#C[C@@H]1NC[C@@H]([C@@H](Oc2ccc(N)cc2F)[Si](C)(C)C)O1  8.0